Geometry (computed, isolated molecules, Å, at the energy minimum)

**C[Si](C)(C)CN(C=O)CF, C6H14FNOSi**

24
C[Si](C)(C)CN(C=O)CF
C 2.430 -1.013 0.783
Si 0.765 -0.716 -0.008
C 0.950 -0.020 -1.724
C -0.211 -2.307 -0.032
C -0.113 0.570 1.089
N -1.133 1.386 0.428
C -0.765 2.557 -0.171
O 0.358 3.012 -0.156
C -2.435 0.887 0.243
F -2.492 -0.019 -0.821
H 2.326 -1.362 1.811
H 2.994 -1.769 0.234
H 3.023 -0.098 0.797
H 1.482 0.930 -1.704
H 1.503 -0.713 -2.360
H -0.026 0.145 -2.181
H -1.201 -2.157 -0.461
H 0.303 -3.062 -0.629
H -0.331 -2.710 0.975
H -0.577 0.092 1.955
H 0.640 1.264 1.465
H -1.609 3.062 -0.661
H -3.117 1.699 0.003
H -2.764 0.342 1.125

Rotational constants (GHz): 1.369, 0.891, 0.682

**C[Si](C)(C)CN(C=O)COC(F)(F)F, C7H14F3NO2Si**

28
C[Si](C)(C)CN(C=O)COC(F)(F)F
C -0.535 -0.782 -3.102
Si -0.391 -0.009 -1.410
C 0.852 1.376 -1.413
C -2.066 0.606 -0.859
C 0.194 -1.405 -0.245
N 1.094 -1.011 0.841
C 2.428 -0.890 0.586
O 2.941 -1.137 -0.483
C 0.575 -0.595 2.080
O 0.042 0.752 1.932
C -0.718 1.169 2.951
F -1.075 2.419 2.726
F -1.830 0.436 3.094
F -0.074 1.114 4.124
H -0.915 -0.064 -3.830
H -1.216 -1.635 -3.095
H 0.437 -1.132 -3.450
H 0.938 1.827 -0.424
H 0.540 2.157 -2.110
H 1.836 1.019 -1.715
H -2.437 1.369 -1.546
H -2.024 1.049 0.136
H -2.798 -0.203 -0.840
H 0.735 -2.139 -0.844
H -0.661 -1.916 0.204
H 3.000 -0.560 1.465
H -0.236 -1.247 2.400
H 1.365 -0.569 2.827

Rotational constants (GHz): 0.840, 0.397, 0.318

**C[Si](C)(C)CN(C=O)COc1ccccc1, C12H19NO2Si**

35
C[Si](C)(C)CN(C=O)COc1ccccc1
C 3.700 -1.785 -0.750
Si 1.993 -1.175 -0.298
C 2.151 0.200 0.956
C 0.946 -2.571 0.351
C 1.235 -0.506 -1.913
N -0.218 -0.607 -2.042
C -0.765 -1.746 -2.544
O -0.127 -2.691 -2.959
C -1.049 0.377 -1.453
O -1.087 0.159 -0.046
C -1.702 1.108 0.719
C -2.390 2.204 0.206
C -2.979 3.110 1.088
C -2.891 2.930 2.459
C -2.204 1.824 2.960
C -1.611 0.917 2.098
H 4.236 -2.141 0.131
H 3.642 -2.608 -1.463
H 4.299 -0.992 -1.201
H 2.578 -0.175 1.888
H 2.812 0.987 0.588
H 1.185 0.650 1.186
H 0.842 -3.356 -0.398
H 1.398 -3.005 1.244
H -0.051 -2.216 0.613
H 1.657 -1.075 -2.742
H 1.511 0.541 -2.063
H -1.865 -1.717 -2.553
H -0.643 1.372 -1.652
H -2.056 0.300 -1.868
H -2.482 2.364 -0.857
H -3.510 3.961 0.687
H -3.351 3.637 3.133
H -2.129 1.671 4.027
H -1.076 0.054 2.468

Rotational constants (GHz): 0.796, 0.274, 0.231

**C[Si](C)(C)CN(C=O)C[N+](=O)[O-], C6H14N2O3Si**

26
C[Si](C)(C)CN(C=O)C[N+](=O)[O-]
C 0.165 1.745 1.354
Si -0.786 0.935 -0.036
C -0.065 1.379 -1.690
C -2.581 1.439 0.082
C -0.824 -0.959 0.177
N 0.373 -1.725 -0.182
C 0.550 -2.123 -1.478
O -0.240 -1.910 -2.368
C 1.377 -1.960 0.768
N 2.357 -0.790 0.913
O 2.844 -0.628 2.018
O 2.602 -0.139 -0.085
H -0.034 2.818 1.349
H 1.243 1.618 1.260
H -0.140 1.363 2.330
H -0.620 0.902 -2.498
H -0.092 2.459 -1.839
H 0.973 1.055 -1.759
H -2.683 2.522 0.003
H -3.020 1.136 1.034
H -3.170 0.990 -0.719
H -1.086 -1.216 1.206
H -1.628 -1.333 -0.460
H 1.488 -2.678 -1.625
H 0.985 -2.110 1.768
H 2.013 -2.793 0.476

Rotational constants (GHz): 0.970, 0.690, 0.512